# Reaction energies, calculated (isolated molecules, 298.15 K, machine-learned potential, ±0.6 kcal/mol)

reaction: heat of reaction (kcal/mol)
CC(=O)NC(C)CC#N + methane, C → CCC#N + CCNC(C)=O: 6.8
C=CCCO[SiH2]C + water, O → C[SiH2]OCCC(C)O: -14.4
O=P(O)(O)CC1CO1 + methane, C → methyloxirane, CC1CO1 + methylphosphonic acid, CP(=O)(O)O: 2.8
CC(C)CCCC(N)=O + chlorine, ClCl → CC(CCl)CCCC(N)=O + hydrogen chloride, Cl: -29.2
CCC1C=C1 + hydrogen chloride, Cl → CCC1CC1Cl: -39.0
CSc1cc(Cl)no1 + hydrogen peroxide, OO → CS(=O)c1cc(Cl)no1 + water, O: -45.5